A distorted molecule: calculated positions (bohr) and forces (hartree/bohr, ±0.00018); atoms in the order of the SMILES, hydrogens last

**N#C/C=C(/O)Cc1ccc(F)cc1**

Energy above the relaxed shape: 0.0083 hartree

atom	x (bohr)	y (bohr)	z (bohr)	Fx (hartree/bohr)	Fy (hartree/bohr)	Fz (hartree/bohr)
N1	5.882	-6.213	0.206	-0.0150	0.0015	-0.0056
C2	3.817	-5.953	-0.526	0.0272	-0.0036	0.0104
C3	1.322	-5.607	-1.373	0.0039	0.0051	-0.0008
C4	0.477	-3.277	-1.885	-0.0109	-0.0004	0.0079
O5	-1.929	-3.049	-2.724	0.0064	-0.0094	-0.0021
C6	1.920	-0.880	-1.484	-0.0089	0.0145	-0.0355
C7	0.433	1.066	-0.094	-0.0338	0.0295	0.0171
C8	-0.713	3.193	-1.323	0.0134	-0.0248	-0.0162
C9	-2.240	4.897	-0.074	0.0063	-0.0074	0.0210
C10	-2.569	4.544	2.549	-0.0119	0.0255	-0.0176
F11	-3.968	6.270	3.799	0.0016	-0.0029	-0.0022
C12	-1.537	2.601	3.868	0.0179	-0.0309	-0.0080
C13	-0.099	0.808	2.505	0.0053	0.0131	-0.0136
H14	0.167	-7.243	-1.567	-0.0079	-0.0062	-0.0037
H15	-2.439	-1.329	-2.596	-0.0035	0.0114	0.0008
H16	3.677	-1.148	-0.586	0.0200	-0.0113	0.0116
H17	2.379	-0.113	-3.401	-0.0033	-0.0046	0.0120
H18	-0.419	3.400	-3.383	-0.0008	0.0008	0.0143
H19	-3.046	6.487	-1.051	-0.0032	0.0019	0.0019
H20	-1.785	2.328	5.871	-0.0034	0.0048	0.0007
H21	0.760	-0.750	3.467	0.0007	-0.0066	0.0074